Conformers, computed (gas phase, atoms numbered as in the SMILES, hydrogens last, from a machine-learned potential, ±0.1 kcal/mol)

CN(C)/C=C\C=C/Cc1ccccc1:

| conformer | shape | energy above the lowest (kcal/mol) |
| --- | --- | --- |
| 1 | C1-N2-C4-C5 4°; C4-C5-C6-C7 174°; C6-C7-C8-C9 106°; C7-C8-C9-C10 129° | 0.00 |
| 2 | C1-N2-C4-C5 150°; C4-C5-C6-C7 173°; C6-C7-C8-C9 -103°; C7-C8-C9-C10 55° | 0.12 |
| 3 | C1-N2-C4-C5 61°; C4-C5-C6-C7 -168°; C6-C7-C8-C9 -114°; C7-C8-C9-C10 57° | 0.34 |
| 4 | C1-N2-C4-C5 167°; C4-C5-C6-C7 169°; C6-C7-C8-C9 -112°; C7-C8-C9-C10 65° | 0.38 |

CN(C)/C=C\C=C\Cc1ccccc1:

| conformer | shape | energy above the lowest (kcal/mol) |
| --- | --- | --- |
| 1 | C1-N2-C4-C5 -3°; C4-C5-C6-C7 -176°; C6-C7-C8-C9 -1°; C7-C8-C9-C10 90° | 0.00 |
| 2 | C1-N2-C4-C5 -6°; C4-C5-C6-C7 -178°; C6-C7-C8-C9 -5°; C7-C8-C9-C10 94° | 0.03 |
| 3 | C1-N2-C4-C5 -6°; C4-C5-C6-C7 -177°; C6-C7-C8-C9 117°; C7-C8-C9-C10 -44° | 0.64 |
| 4 | C1-N2-C4-C5 -149°; C4-C5-C6-C7 -179°; C6-C7-C8-C9 115°; C7-C8-C9-C10 128° | 0.65 |
| 5 | C1-N2-C4-C5 -6°; C4-C5-C6-C7 -177°; C6-C7-C8-C9 -119°; C7-C8-C9-C10 -119° | 0.67 |

CN(C)/C=C\C=C/O:

| conformer | shape | energy above the lowest (kcal/mol) |
| --- | --- | --- |
| 1 | C1-N2-C4-C5 -69°; C4-C5-C6-C7 -27°; C6-C7-O8-H19 17° | 0.00 |
| 2 | C1-N2-C4-C5 60°; C4-C5-C6-C7 -165°; C6-C7-O8-H19 5° | 6.52 |
| 3 | C1-N2-C4-C5 175°; C4-C5-C6-C7 -169°; C6-C7-O8-H19 6° | 7.47 |
| 4 | C1-N2-C4-C5 166°; C4-C5-C6-C7 172°; C6-C7-O8-H19 178° | 7.52 |

CN(C)/C=C/C=C/S:

| conformer | shape | energy above the lowest (kcal/mol) |
| --- | --- | --- |
| 1 | C1-N2-C4-C5 -9°; C4-C5-C6-C7 179°; C6-C7-S8-H19 136° | 0.00 |
| 2 | C1-N2-C4-C5 -148°; C4-C5-C6-C7 179°; C6-C7-S8-H19 -2° | 0.31 |
| 3 | C1-N2-C4-C5 147°; C4-C5-C6-C7 -31°; C6-C7-S8-H19 141° | 2.18 |
| 4 | C1-N2-C4-C5 11°; C4-C5-C6-C7 37°; C6-C7-S8-H19 7° | 3.58 |

CN(C)/C=C/C=C\S:

| conformer | shape | energy above the lowest (kcal/mol) |
| --- | --- | --- |
| 1 | C1-N2-C4-C5 9°; C4-C5-C6-C7 -180°; C6-C7-S8-H19 -179° | 0.00 |
| 2 | C1-N2-C4-C5 9°; C4-C5-C6-C7 -175°; C6-C7-S8-H19 27° | 0.54 |
| 3 | C1-N2-C4-C5 -148°; C4-C5-C6-C7 29°; C6-C7-S8-H19 160° | 2.73 |
| 4 | C1-N2-C4-C5 -150°; C4-C5-C6-C7 -29°; C6-C7-S8-H19 -164° | 2.80 |
| 5 | C1-N2-C4-C5 -150°; C4-C5-C6-C7 -41°; C6-C7-S8-H19 -14° | 3.42 |

CN(C)/C=C\C=C/S:

| conformer | shape | energy above the lowest (kcal/mol) |
| --- | --- | --- |
| 1 | C1-N2-C4-C5 47°; C4-C5-C6-C7 41°; C6-C7-S8-H19 -21° | 0.00 |
| 2 | C1-N2-C4-C5 6°; C4-C5-C6-C7 173°; C6-C7-S8-H19 168° | 0.69 |
| 3 | C1-N2-C4-C5 5°; C4-C5-C6-C7 167°; C6-C7-S8-H19 -22° | 0.92 |
| 4 | C1-N2-C4-C5 60°; C4-C5-C6-C7 -167°; C6-C7-S8-H19 -166° | 1.14 |
| 5 | C1-N2-C4-C5 56°; C4-C5-C6-C7 -164°; C6-C7-S8-H19 16° | 1.25 |